# Conformers (calculated, gas phase, atoms numbered as in the SMILES, hydrogens last, from a machine-learned potential, ±0.1 kcal/mol)

## CC[C@@H]([C@@](C)(CO)c1ccc(F)nc1)S(N)(=O)=O

conformer,shape,energy above the lowest (kcal/mol)
1,C1-C2-C3-C4 126°; C2-C3-C4-C5 60°; C3-C4-C6-O7 46°; C4-C6-O7-H30 -88°; C3-C4-C8-C9 -64°; hydrogen bond O7-H···O17 1.97 Å,0.00
2,C1-C2-C3-C4 140°; C2-C3-C4-C5 52°; C3-C4-C6-O7 -74°; C4-C6-O7-H30 98°; C3-C4-C8-C9 118°; hydrogen bond O7-H···O17 1.93 Å; hydrogen bond N16-H···O7 2.30 Å,2.27
3,C1-C2-C3-C4 138°; C2-C3-C4-C5 57°; C3-C4-C6-O7 53°; C4-C6-O7-H30 -83°; C3-C4-C8-C9 123°,2.49
4,C1-C2-C3-C4 141°; C2-C3-C4-C5 54°; C3-C4-C6-O7 -71°; C4-C6-O7-H30 -44°; C3-C4-C8-C9 123°; hydrogen bond N16-H···O7 2.02 Å,2.73
5,C1-C2-C3-C4 100°; C2-C3-C4-C5 -47°; C3-C4-C6-O7 71°; C4-C6-O7-H30 -88°; C3-C4-C8-C9 51°; hydrogen bond O7-H···O17 1.87 Å,3.26

## CC[C@@H]([C@](C)(CO)c1ccc(F)nc1)S(N)(=O)=O

conformer,shape,energy above the lowest (kcal/mol)
1,C1-C2-C3-C4 123°; C2-C3-C4-C5 -72°; C3-C4-C6-O7 54°; C4-C6-O7-H30 -90°; C3-C4-C8-C9 79°; hydrogen bond O7-H···O18 1.98 Å,0.00
2,C1-C2-C3-C4 127°; C2-C3-C4-C5 -163°; C3-C4-C6-O7 -54°; C4-C6-O7-H30 81°; C3-C4-C8-C9 118°,1.32
3,C1-C2-C3-C4 -62°; C2-C3-C4-C5 -148°; C3-C4-C6-O7 -59°; C4-C6-O7-H30 83°; C3-C4-C8-C9 118°; hydrogen bond O7-H···O17 1.97 Å,1.75
4,C1-C2-C3-C4 118°; C2-C3-C4-C5 -62°; C3-C4-C6-O7 44°; C4-C6-O7-H30 -93°; C3-C4-C8-C9 -98°; hydrogen bond O7-H···O17 2.21 Å,1.81
5,C1-C2-C3-C4 177°; C2-C3-C4-C5 71°; C3-C4-C6-O7 -172°; C4-C6-O7-H30 63°; C3-C4-C8-C9 -126°,3.08

## CC(C)[C@@H]1N[C@H]1c1ccc(Cl)cc1

conformer,shape,energy above the lowest (kcal/mol)
1,C1-C2-C4-N5 -78°; N5-C6-C7-C8 120°,0.00
2,C1-C2-C4-N5 166°; N5-C6-C7-C8 116°,0.92
3,C1-C2-C4-N5 48°; N5-C6-C7-C8 116°,1.04

## O=C(O)C(NBr)C(=O)O

conformer,shape,energy above the lowest (kcal/mol)
1,O1-C2-O3-H10 172°; O1-C2-C4-N5 -16°; C2-C4-N5-Br6 131°; C2-C4-C7-O8 -55°; C4-C7-O9-H13 -4°; hydrogen bond O3-H···O8 1.84 Å; hydrogen bond N5-H···O1 2.10 Å,0.00
2,O1-C2-O3-H10 -177°; O1-C2-C4-N5 157°; C2-C4-N5-Br6 -72°; C2-C4-C7-O8 162°; C4-C7-O9-H13 7°; hydrogen bond O9-H···O1 1.74 Å,1.13
3,O1-C2-O3-H10 -177°; O1-C2-C4-N5 158°; C2-C4-N5-Br6 161°; C2-C4-C7-O8 93°; C4-C7-O9-H13 176°,2.51
4,O1-C2-O3-H10 -2°; O1-C2-C4-N5 150°; C2-C4-N5-Br6 -65°; C2-C4-C7-O8 164°; C4-C7-O9-H13 9°; hydrogen bond O9-H···O1 1.74 Å,2.99
5,O1-C2-O3-H10 1°; O1-C2-C4-N5 26°; C2-C4-N5-Br6 180°; C2-C4-C7-O8 84°; C4-C7-O9-H13 178°,3.02